**Electron affinities of radicals (computed, isolated molecules, 298.15 K, ±0.5 kcal/mol)**

| radical | anion | electron affinity (kcal/mol) |
| --- | --- | --- |
| [O]CCn1ccnn1 | [O-]CCn1ccnn1 | 61.9 |